Computed conformers (gas phase, atoms numbered as in the SMILES, hydrogens last, from a machine-learned potential, ±0.1 kcal/mol):

S[C@@H]1CC[C@H]2CCC[C@@H]21:

conformer: shape; ΔE (kcal/mol)
1: H10-S1-C2-C3 -178°; 0.00
2: H10-S1-C2-C3 -55°; 0.79
3: H10-S1-C2-C3 52°; 0.83

S[C@@H]1CC[C@H]2CCC[C@H]21:

1: H10-S1-C2-C3 -66°; 0.00
2: H10-S1-C2-C3 62°; 0.01
3: H10-S1-C2-C3 -65°; 1.45
4: H10-S1-C2-C3 179°; 1.60

N#Cc1cc(S)no1:

1: C4-C5-S6-H10 -179°; 0.00
2: C4-C5-S6-H10 -1°; 1.28

COC(=O)[C@@H]1C(=O)OC[C@H]1C1CCC1:

conformer: shape | ΔE (kcal/mol)
1: C1-O2-C3-O4 -4°; O2-C3-C5-C6 -95°; C9-C10-C11-C12 60° | 0.00
2: C1-O2-C3-O4 -4°; O2-C3-C5-C6 -95°; C9-C10-C11-C12 -72° | 0.10
3: C1-O2-C3-O4 -3°; O2-C3-C5-C6 -94°; C9-C10-C11-C12 -75° | 0.23
4: C1-O2-C3-O4 2°; O2-C3-C5-C6 48°; C9-C10-C11-C12 -177° | 0.41
5: C1-O2-C3-O4 2°; O2-C3-C5-C6 47°; C9-C10-C11-C12 -174° | 0.92

NC(=O)[C@@]12CC[C@@H]1CCS[C@@H]2Sc1cccc2cnncc12:

1: H23-N1-C2-O3 -170°; N1-C2-C4-C5 10°; S10-C11-S12-C13 -66°; C11-S12-C13-C14 77° | 0.00
2: H23-N1-C2-O3 -162°; N1-C2-C4-C5 -6°; S10-C11-S12-C13 -64°; C11-S12-C13-C14 85° | 0.53
3: H23-N1-C2-O3 -166°; N1-C2-C4-C5 6°; S10-C11-S12-C13 82°; C11-S12-C13-C14 72° | 0.69
4: H23-N1-C2-O3 -9°; N1-C2-C4-C5 4°; S10-C11-S12-C13 144°; C11-S12-C13-C14 -64° | 0.95
5: H23-N1-C2-O3 -11°; N1-C2-C4-C5 9°; S10-C11-S12-C13 85°; C11-S12-C13-C14 72° | 0.98

NC(=O)[C@@]12CC[C@@H]1CCS[C@H]2Sc1cccc2cnncc12:

1: H23-N1-C2-O3 168°; N1-C2-C4-C5 -169°; S10-C11-S12-C13 69°; C11-S12-C13-C14 100° | 0.00
2: H23-N1-C2-O3 13°; N1-C2-C4-C5 -164°; S10-C11-S12-C13 -168°; C11-S12-C13-C14 -107° | 0.49
3: H23-N1-C2-O3 164°; N1-C2-C4-C5 -163°; S10-C11-S12-C13 -165°; C11-S12-C13-C14 -106° | 0.52
4: H23-N1-C2-O3 169°; N1-C2-C4-C5 -172°; S10-C11-S12-C13 -128°; C11-S12-C13-C14 83° | 0.99
5: H23-N1-C2-O3 -172°; N1-C2-C4-C5 148°; S10-C11-S12-C13 -68°; C11-S12-C13-C14 109° | 1.55